**Bond dissociation enthalpy by substituent (calculated, gas phase, 298.15 K, from a machine-learned potential, ±0.02 eV)**

substituent: molecule | product | bond dissociation enthalpy (eV)
methylthio: C=CCCCCSC | C=CCCC[CH]SC + [H] | 4.033
acetamido: C=CCCCCNC(C)=O | C=CCCC[CH]NC(C)=O + [H] | 4.049
oxiranyl: C=CCCCCC1CO1 | C=CCCC[CH]C1CO1 + [H] | 4.216
benzyl: C=CCCCCCc1ccccc1 | C=CCCC[CH]Cc1ccccc1 + [H] | 4.236
bromo: C=CCCCCBr | C=CCCC[CH]Br + [H] | 4.273
methyl: C=CCCCCC | C=CCCC[CH]C + [H] | 4.280
trifluoromethoxy: C=CCCCCOC(F)(F)F | C=CCCC[CH]OC(F)(F)F + [H] | 4.285
carboxymethyl: C=CCCCCCC(=O)O | C=CCCC[CH]CC(=O)O + [H] | 4.307
methylsulfonyl: C=CCCCCS(C)(=O)=O | C=CCCC[CH]S(C)(=O)=O + [H] | 4.329
propargyl: C#CCCCCCC=C | C#CC[CH]CCCC=C + [H] | 4.341
cyanomethyl: C=CCCCCCC#N | C=CCCC[CH]CC#N + [H] | 4.346
trifluoromethyl: C=CCCCCC(F)(F)F | C=CCCC[CH]C(F)(F)F + [H] | 4.421

2-hydroxyethyl: O=P(O)(O)OP(=O)(O)OCCCO | O=[P](OCCCO)OP(=O)(O)O + [OH] | 5.388
propargyl: C#CCCOP(=O)(O)OP(=O)(O)O | C#CCCO[P](=O)OP(=O)(O)O + [OH] | 5.503
isopropenyl: C=C(C)COP(=O)(O)OP(=O)(O)O | C=C(C)CO[P](=O)OP(=O)(O)O + [OH] | 5.524
isopropyl: CC(C)COP(=O)(O)OP(=O)(O)O | CC(C)CO[P](=O)OP(=O)(O)O + [OH] | 5.554
2-thienyl: O=P(O)(O)OP(=O)(O)OCc1cccs1 | O=[P](OCc1cccs1)OP(=O)(O)O + [OH] | 5.558
bromo: O=P(O)(O)OP(=O)(O)OCBr | O=[P](OCBr)OP(=O)(O)O + [OH] | 5.565
chloro: O=P(O)(O)OP(=O)(O)OCCl | O=[P](OCCl)OP(=O)(O)O + [OH] | 5.574
4-pyridyl: O=P(O)(O)OP(=O)(O)OCc1ccncc1 | O=[P](OCc1ccncc1)OP(=O)(O)O + [OH] | 5.575
trifluoromethyl: O=P(O)(O)OP(=O)(O)OCC(F)(F)F | O=[P](OCC(F)(F)F)OP(=O)(O)O + [OH] | 5.585
aminomethyl: NCCOP(=O)(O)OP(=O)(O)O | NCCO[P](=O)OP(=O)(O)O + [OH] | 5.618
cyanomethyl: N#CCCOP(=O)(O)OP(=O)(O)O | N#CCCO[P](=O)OP(=O)(O)O + [OH] | 5.620
propynyl: CC#CCOP(=O)(O)OP(=O)(O)O | CC#CCO[P](=O)OP(=O)(O)O + [OH] | 5.648

aminomethyl: NCCCCCCl | NCCC[CH]CCl + [H] | 4.206
acetyl: CC(=O)CCCCCl | CC(=O)CC[CH]CCl + [H] | 4.207
hydroxy: OCCCCCl | OCC[CH]CCl + [H] | 4.216
cyclopropyl: ClCCCCC1CC1 | ClC[CH]CCC1CC1 + [H] | 4.245
isopropyl: CC(C)CCCCCl | CC(C)CC[CH]CCl + [H] | 4.246
vinyl: C=CCCCCCl | C=CCC[CH]CCl + [H] | 4.249
methylthio: CSCCCCCl | CSCC[CH]CCl + [H] | 4.258
carboxy: O=C(O)CCCCCl | O=C(O)CC[CH]CCl + [H] | 4.263
chloro: ClCCCCCl | ClC[CH]CCCl + [H] | 4.277
methoxycarbonyl: COC(=O)CCCCCl | COC(=O)CC[CH]CCl + [H] | 4.288
methylsulfonyl: CS(=O)(=O)CCCCCl | CS(=O)(=O)CC[CH]CCl + [H] | 4.291
acetamido: CC(=O)NCCCCCl | CC(=O)NCC[CH]CCl + [H] | 4.294